Computed bond lengths and angles (gas phase, atoms numbered as in the SMILES, hydrogens last)

CC(=O)/C=C\C(=O)Cc1ccc(N)cc1

bond	length (Å)
C1-C2	1.503
C2=O3	1.216
C2-C4	1.483
C4=C5	1.337
C5-C6	1.503
C6=O7	1.211
C6-C8	1.523
C8-C9	1.502
C9:C10	1.393
C10:C11	1.390
C11:C12	1.395
C12-N13	1.398
C12:C14	1.397
C14:C15	1.387
C15:C9	1.395

angle	value (degrees)
C1-C2-O3	122.3
C1-C2-C4	116.5
O3-C2-C4	121.2
C2-C4-C5	122.9
C4-C5-C6	127.4
C5-C6-O7	117.9
C5-C6-C8	121.0
O7-C6-C8	120.9
C6-C8-C9	114.8
C8-C9-C10	121.7
C8-C9-C15	120.5
C10-C9-C15	117.8
C9-C10-C11	121.3
C10-C11-C12	120.5

Cc1nnncc1C=O

bond	length (Å)
C1-C2	1.490
C2:N3	1.342
N3:N4	1.322
N4:N5	1.321
N5:C6	1.334
C6:C7	1.381
C7-C8	1.481
C8=O9	1.207
C7:C2	1.397

angle	value (degrees)
C1-C2-N3	116.0
C1-C2-C7	124.5
N3-C2-C7	119.5
C2-N3-N4	121.3
N3-N4-N5	122.0
N4-N5-C6	118.5
N5-C6-C7	123.0
C6-C7-C8	119.0
C6-C7-C2	115.7
C8-C7-C2	125.3
C7-C8-O9	124.8